Heats of reaction (calculated, gas phase, 298.15 K, ±3 kJ/mol):

reaction: reaction enthalpy (kJ/mol); ΔG (kJ/mol)
- NC(=O)c1cccc(S(=O)(=O)NC[N+](=O)[O-])c1 + water, O ⇌ ammonia, N + O=C(O)c1cccc(S(=O)(=O)NC[N+](=O)[O-])c1: 8.8; 7.2
- CC(=O)c1ncncn1 + hydrogen cyanide, C#N ⇌ CC(O)(C#N)c1ncncn1: -58.9; -10.2